## Enthalpies of isomers of C13H19N3OS2 (calculated, gas phase, 298.15 K, from a machine-learned potential, ±0.04 eV)

isomer	relative enthalpy (eV)
Cc1csnc1O[C@H](CC(C)(C)C)Sc1cc[nH]n1	0.000
O/N=C/[C@H]1N[C@@H](CSc2cccnc2)CCCCS1	1.629